Isomers of C8H13P (calculated, gas phase, 298.15 K, ±1.7 kJ/mol)

isomer,ΔH relative to the lowest isomer listed (kJ/mol)
C=C(C)C1=C[C@H]1P(C)C,81.1
C#CC[C@H]1C[C@@H]1P(C)C,56.9
C#CC/C=C(/C)P(C)C,35.9
CC#C/C(C)=C\P(C)C,0.0